## Calculated reaction enthalpies from bond strengths (gas phase, 298.15 K, bond dissociation enthalpies in kJ/mol, ±2 kJ/mol)

CSc1ccc(F)nn1 + [H][H] -> Fc1ccc(S)nn1 + C: ΔH -51.7 kJ/mol
  broken: S-C in CSc1ccc(F)nn1 314.2, H-H in [H][H] 435.4
  formed: S-H in Fc1ccc(S)nn1 363.3, C-H in C 438.0